## Bond dissociation enthalpies (computed, gas phase, 298.15 K, some bonds left out, ±0.4 kcal/mol)

### NNc1ccsn1

bond: radicals formed; bond dissociation enthalpy (kcal/mol)
C-H: NNc1[c]csn1 + hydrogen atom, [H]; 116.5
C-H: NNc1c[c]sn1 + hydrogen atom, [H]; 116.5
C-N: [NH]N + [c]1ccsn1; 86.6
N-H: [NH]Nc1ccsn1 + hydrogen atom, [H]; 81.9
N-H: N[N]c1ccsn1 + hydrogen atom, [H]; 74.4
N-N: amino radical, [NH2] + [NH]c1ccsn1; 56.9

### NNc1cnc[nH]1

C-H: NNc1[c]nc[nH]1 + hydrogen atom, [H]; 117.6
C-H: NNc1cn[c][nH]1 + hydrogen atom, [H]; 116.2
C-N: [NH]N + [c]1cnc[nH]1; 88.7
N-H: [NH]Nc1cnc[nH]1 + hydrogen atom, [H]; 78.9
N-H: N[N]c1cnc[nH]1 + hydrogen atom, [H]; 71.1
N-N: amino radical, [NH2] + [NH]c1cnc[nH]1; 43.4